## Enthalpies of isomers (calculated, isolated molecules, 298.15 K, ±1.1 kJ/mol)

### C12H19NO3

isomer,relative enthalpy (kJ/mol)
CCO[C@H]1O[C@H]2C[C@H](C#N)CC[C@H]2[C@H]1OC,0.0
CCO[C@H]1O[C@H]2C[C@@H](C#N)CC[C@@H]2[C@@H]1OC,0.5
CCO[C@H]1O[C@H]2C[C@H](C#N)CC[C@@H]2[C@H]1OC,7.6
CCO[C@H]1O[C@H]2C[C@@H](C#N)CC[C@@H]2[C@H]1OC,8.1

### C11H14N2O2

isomer,relative enthalpy (kJ/mol)
NC/C=N/OC(=O)CCc1ccccc1,0.0
NC/C=N\OC(=O)CCc1ccccc1,0.9